## Calculated conformers of CC(C)[C@@H](Br)CCC(N)=O (gas phase, atoms numbered as in the SMILES, hydrogens last, from a machine-learned potential, ±0.1 kcal/mol)

| conformer | shape | relative energy (kcal/mol) |
| --- | --- | --- |
| 1 | C1-C2-C4-Br5 62°; C2-C4-C6-C7 169°; C4-C6-C7-C8 -64°; C6-C7-C8-N9 159°; C7-C8-N9-H23 -178° | 0.00 |
| 2 | C1-C2-C4-Br5 -70°; C2-C4-C6-C7 169°; C4-C6-C7-C8 -65°; C6-C7-C8-N9 161°; C7-C8-N9-H23 -7° | 0.42 |
| 3 | C1-C2-C4-Br5 -65°; C2-C4-C6-C7 169°; C4-C6-C7-C8 -176°; C6-C7-C8-N9 -179°; C7-C8-N9-H23 174° | 1.36 |
| 4 | C1-C2-C4-Br5 164°; C2-C4-C6-C7 170°; C4-C6-C7-C8 -177°; C6-C7-C8-N9 -176°; C7-C8-N9-H23 10° | 1.80 |
| 5 | C1-C2-C4-Br5 63°; C2-C4-C6-C7 -57°; C4-C6-C7-C8 174°; C6-C7-C8-N9 136°; C7-C8-N9-H23 -6° | 1.85 |